**Computed conformers of Clc1ccc(C[C@@H](Cl)C2CC2)cc1 (isolated molecules, atoms numbered as in the SMILES, hydrogens last, ±0.4 kJ/mol)**

{"conformer": "1", "shape": "C4-C5-C6-C7 98°; C5-C6-C7-Cl8 172°; C6-C7-C9-C10 90°", "energy_above_the_lowest_kj_per_mol": 0.0}
{"conformer": "2", "shape": "C4-C5-C6-C7 -90°; C5-C6-C7-Cl8 -70°; C6-C7-C9-C10 83°", "energy_above_the_lowest_kj_per_mol": 1.4}
{"conformer": "3", "shape": "C4-C5-C6-C7 81°; C5-C6-C7-Cl8 66°; C6-C7-C9-C10 87°", "energy_above_the_lowest_kj_per_mol": 1.6}
{"conformer": "4", "shape": "C4-C5-C6-C7 81°; C5-C6-C7-Cl8 65°; C6-C7-C9-C10 -156°", "energy_above_the_lowest_kj_per_mol": 5.4}
{"conformer": "5", "shape": "C4-C5-C6-C7 90°; C5-C6-C7-Cl8 -67°; C6-C7-C9-C10 -161°", "energy_above_the_lowest_kj_per_mol": 6.0}